Bond strengths (computed, isolated molecules, 298.15 K, machine-learned potential, ±0.4 kcal/mol)

**CC(C)(C)C=C=O**

bond,radicals formed,bond dissociation enthalpy (kcal/mol)
C-C,[CH3] (methyl radical) + C[C](C)C=C=O,78.2
C-C,C[C](C)C (tert-butyl radical) + [CH]=C=O,89.9
C-H,CC(C)(C)[C]=C=O + [H] (hydrogen atom),101.7
C-H,[CH2]C(C)(C)C=C=O + [H] (hydrogen atom),102.3

**CCC=C=O**

bond,radicals formed,bond dissociation enthalpy (kcal/mol)
C-C,[CH3] (methyl radical) + [CH2]C=C=O,78.3
C-H,C[CH]C=C=O + [H] (hydrogen atom),88.2
C-C,[CH2]C (ethyl radical) + [CH]=C=O,91.4
C-H,CC[C]=C=O + [H] (hydrogen atom),101.0
C-H,[CH2]CC=C=O + [H] (hydrogen atom),101.7